**Enthalpies of isomers, computed (isolated molecules, 298.15 K, from a machine-learned potential, ±0.3 kcal/mol)**

C12H20O

{"isomer": "CC(=O)C[C@H]1CC[C@H](C2CCC2)C1", "enthalpy_above_the_lowest_of_these_kcal_per_mol": 0.0}
{"isomer": "CC(=O)C[C@H]1CC[C@@H](C2CCC2)C1", "enthalpy_above_the_lowest_of_these_kcal_per_mol": 0.1}

C11H19N5O5S

{"isomer": "CC[C@H]1O[C@@](CO)(CS(N)(=O)=O)CC[C@@H]1C(=O)c1nnn[nH]1", "enthalpy_above_the_lowest_of_these_kcal_per_mol": 0.0}
{"isomer": "CC[C@H]1O[C@](CO)(CS(N)(=O)=O)CC[C@@H]1C(=O)c1nnn[nH]1", "enthalpy_above_the_lowest_of_these_kcal_per_mol": 0.2}
{"isomer": "CC[C@H]1O[C@@](CO)(CS(N)(=O)=O)CC[C@H]1C(=O)c1nnn[nH]1", "enthalpy_above_the_lowest_of_these_kcal_per_mol": 1.0}
{"isomer": "CC[C@H]1O[C@](CO)(CS(N)(=O)=O)CC[C@H]1C(=O)c1nnn[nH]1", "enthalpy_above_the_lowest_of_these_kcal_per_mol": 2.0}